Deprotonation enthalpies, computed (gas phase, 298.15 K, from a machine-learned potential, ±0.5 kcal/mol)

C=CS(=O)(=O)CCF

ion formed: atom, deprotonation enthalpy (kcal/mol)
C=CS(=O)(=O)[CH-]CF: C, 352.7

C=CS(=O)(=O)CCS

C=CS(=O)(=O)CC[S-]: S, 339.1
C=CS(=O)(=O)[CH-]CS: C, 355.2